# Calculated bond dissociation enthalpies of NNc1ncn[nH]1 (isolated molecules, 298.15 K, ±1.8 kJ/mol)

bond,radicals formed,bond dissociation enthalpy (kJ/mol)
N-N,[NH2] + [NH]c1ncn[nH]1,227
N-H,N[N]c1ncn[nH]1 + [H],309
N-H,[NH]Nc1ncn[nH]1 + [H],341
N-H,NNC1=NC=N[N]1 + [H],385
C-N,[NH]N + [c]1ncn[nH]1,390
C-H,NNc1n[c]n[nH]1 + [H],495